# Conformers, calculated (isolated molecules, atoms numbered as in the SMILES, hydrogens last, from a machine-learned potential, ±0.1 kcal/mol)

## C[C@@H]1CC[C@@H]2CCOCC[C@H]2C1

conformer,shape,energy above the lowest (kcal/mol)
1,differs in other angles,0.00
2,differs in other angles,0.19
3,differs in other angles,0.40
4,differs in other angles,0.72
5,differs in other angles,1.35

## C[C@@H]1CC[C@H]2CCOCC[C@H]2C1

conformer,shape,energy above the lowest (kcal/mol)
1,C1 on C2 equatorial; C6 on C5 equatorial; C10 on C11 axial,0.00
2,C1 on C2 equatorial; C6 on C5 equatorial; C10 on C11 axial,2.48
3,differs in other angles,3.64
4,C1 on C2 axial; C6 on C5 axial; C10 on C11 equatorial,3.78
5,differs in other angles,7.90

## C[C@@H]1CC[C@@H]2CN([Si](C)(C)CS(N)(=O)=O)C[C@@H]2C1

conformer,shape,energy above the lowest (kcal/mol)
1,C6-N7-Si8-C9 -175°; N7-Si8-C11-S12 39°; Si8-C11-S12-N13 171°; C11-S12-N13-H38 121°; C1 on C2 equatorial; C6 on C5 axial; C16 on C17 equatorial,0.00
2,C6-N7-Si8-C9 156°; N7-Si8-C11-S12 -161°; Si8-C11-S12-N13 76°; C11-S12-N13-H38 125°; C1 on C2 equatorial; C6 on C5 axial; C16 on C17 equatorial,2.32
3,C6-N7-Si8-C9 -65°; N7-Si8-C11-S12 176°; Si8-C11-S12-N13 180°; C11-S12-N13-H38 117°; C1 on C2 equatorial; C6 on C5 axial; C16 on C17 equatorial,2.64
4,C6-N7-Si8-C9 28°; N7-Si8-C11-S12 162°; Si8-C11-S12-N13 -75°; C11-S12-N13-H38 109°; C1 on C2 equatorial; C6 on C5 axial; C16 on C17 equatorial,2.72
5,C6-N7-Si8-C9 -75°; N7-Si8-C11-S12 -97°; Si8-C11-S12-N13 -70°; C11-S12-N13-H38 -125°; C1 on C2 equatorial; C6 on C5 axial; C16 on C17 equatorial,3.14

## C[C@@H]1CC[C@@H]2CN[C@@H]([C@@H](O)C3(Br)CCCCCC3)[C@H]2[C@@H]1N(C)C

conformer,shape,energy above the lowest (kcal/mol)
1,N7-C8-C9-O10 -162°; C8-C9-O10-H38 -37°; C8-C9-C11-Br12 76°; C19-C20-N21-C22 176°; C1 on C2 axial; C6 on C5 equatorial; C8 on C19 equatorial; N21 on C20 equatorial; hydrogen bond O10-H···N21 1.78 Å,0.00
2,N7-C8-C9-O10 148°; C8-C9-O10-H38 37°; C8-C9-C11-Br12 -69°; C19-C20-N21-C22 174°; C1 on C2 axial; C6 on C5 equatorial; C8 on C19 equatorial; N21 on C20 equatorial; hydrogen bond O10-H···N21 1.88 Å,0.58
3,N7-C8-C9-O10 -157°; C8-C9-O10-H38 -45°; C8-C9-C11-Br12 77°; C19-C20-N21-C22 -52°; C1 on C2 axial; C6 on C5 equatorial; C8 on C19 equatorial; N21 on C20 equatorial; hydrogen bond O10-H···N21 1.82 Å,1.21
4,N7-C8-C9-O10 149°; C8-C9-O10-H38 35°; C8-C9-C11-Br12 -66°; C19-C20-N21-C22 175°; C1 on C2 axial; C6 on C5 equatorial; C8 on C19 equatorial; N21 on C20 equatorial; hydrogen bond O10-H···N21 1.86 Å,3.11